# Conformers, computed (gas phase, atoms numbered as in the SMILES, hydrogens last, ±0.1 kcal/mol)

## C=C(C)[C@@H]1C[C@@H]1/C=C/Oc1ccccc1

conformer,shape,ΔE (kcal/mol)
1,C1-C2-C4-C5 -26°; C5-C6-C7-C8 147°; C7-C8-O9-C10 144°; C8-O9-C10-C11 158°,0.00
2,C1-C2-C4-C5 -26°; C5-C6-C7-C8 146°; C7-C8-O9-C10 -8°; C8-O9-C10-C11 -78°,0.55
3,C1-C2-C4-C5 -25°; C5-C6-C7-C8 146°; C7-C8-O9-C10 0°; C8-O9-C10-C11 -90°,0.56
4,C1-C2-C4-C5 -25°; C5-C6-C7-C8 20°; C7-C8-O9-C10 15°; C8-O9-C10-C11 66°,1.25

## C=C(C)[C@@H]1C[C@H]1/C=C/Oc1ccccc1

conformer,shape,ΔE (kcal/mol)
1,C1-C2-C4-C5 -20°; C5-C6-C7-C8 -148°; C7-C8-O9-C10 -147°; C8-O9-C10-C11 24°,0.00
2,C1-C2-C4-C5 -16°; C5-C6-C7-C8 -147°; C7-C8-O9-C10 145°; C8-O9-C10-C11 -26°,0.05
3,C1-C2-C4-C5 95°; C5-C6-C7-C8 -143°; C7-C8-O9-C10 143°; C8-O9-C10-C11 -24°,0.51
4,C1-C2-C4-C5 -17°; C5-C6-C7-C8 -20°; C7-C8-O9-C10 148°; C8-O9-C10-C11 -25°,0.72
5,C1-C2-C4-C5 95°; C5-C6-C7-C8 97°; C7-C8-O9-C10 -151°; C8-O9-C10-C11 -154°,1.14

## C=C(C)[C@@H]1C[C@H]1/C=C\Oc1ccccc1

conformer,shape,ΔE (kcal/mol)
1,C1-C2-C4-C5 -23°; C5-C6-C7-C8 -152°; C7-C8-O9-C10 149°; C8-O9-C10-C11 -24°,0.00
2,C1-C2-C4-C5 93°; C5-C6-C7-C8 -153°; C7-C8-O9-C10 149°; C8-O9-C10-C11 155°,0.45
3,C1-C2-C4-C5 96°; C5-C6-C7-C8 116°; C7-C8-O9-C10 -142°; C8-O9-C10-C11 23°,1.88

## C#CC/C=N\CC(=C)C

conformer,shape,ΔE (kcal/mol)
1,C2-C3-C4-N5 174°; C4-N5-C6-C7 -95°; N5-C6-C7-C8 124°,0.00
2,C2-C3-C4-N5 -132°; C4-N5-C6-C7 -82°; N5-C6-C7-C8 1°,0.31
3,C2-C3-C4-N5 102°; C4-N5-C6-C7 89°; N5-C6-C7-C8 -5°,0.38
4,C2-C3-C4-N5 106°; C4-N5-C6-C7 94°; N5-C6-C7-C8 -126°,0.65

## CC#C[C@@H](Cl)Cc1ccncc1

conformer,shape,ΔE (kcal/mol)
1,C3-C4-C6-C7 64°; C4-C6-C7-C8 85°,0.00
2,C3-C4-C6-C7 64°; C4-C6-C7-C8 86°,0.01
3,C3-C4-C6-C7 174°; C4-C6-C7-C8 99°,0.40
4,C3-C4-C6-C7 -61°; C4-C6-C7-C8 5°,2.32